Calculated conformers (gas phase, atoms numbered as in the SMILES, hydrogens last, machine-learned potential, ±0.004 eV):

**O=C[C@H]1N[C@H]1CCO**

| conformer | shape | energy above the lowest (eV) |
| --- | --- | --- |
| 1 | O1-C2-C3-N4 -11°; N4-C5-C6-C7 153°; C5-C6-C7-O8 -67°; C6-C7-O8-H17 -67° | 0.000 |
| 2 | O1-C2-C3-N4 -7°; N4-C5-C6-C7 160°; C5-C6-C7-O8 -63°; C6-C7-O8-H17 -176° | 0.016 |
| 3 | O1-C2-C3-N4 -11°; N4-C5-C6-C7 -69°; C5-C6-C7-O8 -58°; C6-C7-O8-H17 79° | 0.061 |
| 4 | O1-C2-C3-N4 -11°; N4-C5-C6-C7 157°; C5-C6-C7-O8 173°; C6-C7-O8-H17 179° | 0.083 |
| 5 | O1-C2-C3-N4 -9°; N4-C5-C6-C7 -77°; C5-C6-C7-O8 -178°; C6-C7-O8-H17 -179° | 0.084 |

**CCC(=O)/C=C/[C@H](O)OC(F)(F)F**

| conformer | shape | energy above the lowest (eV) |
| --- | --- | --- |
| 1 | C1-C2-C3-O4 1°; C2-C3-C5-C6 -172°; C5-C6-C7-O8 -6°; C6-C7-O8-H22 172°; C6-C7-O9-C10 -149° | 0.000 |
| 2 | C1-C2-C3-O4 0°; C2-C3-C5-C6 178°; C5-C6-C7-O8 125°; C6-C7-O8-H22 -49°; C6-C7-O9-C10 -147° | 0.013 |
| 3 | C1-C2-C3-O4 0°; C2-C3-C5-C6 0°; C5-C6-C7-O8 -8°; C6-C7-O8-H22 171°; C6-C7-O9-C10 -149° | 0.013 |
| 4 | C1-C2-C3-O4 -1°; C2-C3-C5-C6 174°; C5-C6-C7-O8 129°; C6-C7-O8-H22 169°; C6-C7-O9-C10 -150° | 0.015 |
| 5 | C1-C2-C3-O4 -1°; C2-C3-C5-C6 -179°; C5-C6-C7-O8 -125°; C6-C7-O8-H22 174°; C6-C7-O9-C10 -150° | 0.041 |

**O=C1[C@H](Cc2ccccc2)CC[C@H]1OC(F)(F)F**

| conformer | shape | energy above the lowest (eV) |
| --- | --- | --- |
| 1 | C2-C3-C4-C5 -66°; C3-C4-C5-C6 -97°; C12-C13-O14-C15 -126°; C13-O14-C15-F16 61° | 0.000 |
| 2 | C2-C3-C4-C5 -64°; C3-C4-C5-C6 83°; C12-C13-O14-C15 -127°; C13-O14-C15-F16 -59° | 0.000 |
| 3 | C2-C3-C4-C5 173°; C3-C4-C5-C6 -82°; C12-C13-O14-C15 -97°; C13-O14-C15-F16 177° | 0.032 |
| 4 | C2-C3-C4-C5 174°; C3-C4-C5-C6 -80°; C12-C13-O14-C15 -125°; C13-O14-C15-F16 -59° | 0.040 |
| 5 | C2-C3-C4-C5 -66°; C3-C4-C5-C6 -96°; C12-C13-O14-C15 48°; C13-O14-C15-F16 40° | 0.063 |

**CC#C[C@H]1C[C@H]1/C=C/S**

| conformer | shape | energy above the lowest (eV) |
| --- | --- | --- |
| 1 | C5-C6-C7-C8 -28°; C7-C8-S9-H19 0° | 0.000 |
| 2 | C5-C6-C7-C8 -23°; C7-C8-S9-H19 149° | 0.007 |
| 3 | C5-C6-C7-C8 117°; C7-C8-S9-H19 -1° | 0.035 |
| 4 | C5-C6-C7-C8 115°; C7-C8-S9-H19 -161° | 0.048 |

**CC#C[C@H]1C[C@@H]1/C=C/S**

| conformer | shape | energy above the lowest (eV) |
| --- | --- | --- |
| 1 | C5-C6-C7-C8 24°; C7-C8-S9-H19 0° | 0.000 |
| 2 | C5-C6-C7-C8 17°; C7-C8-S9-H19 -150° | 0.006 |
| 3 | C5-C6-C7-C8 -100°; C7-C8-S9-H19 1° | 0.018 |
| 4 | C5-C6-C7-C8 -92°; C7-C8-S9-H19 151° | 0.023 |

**CC#C[C@H]1C[C@@H]1/C=C\S**

| conformer | shape | energy above the lowest (eV) |
| --- | --- | --- |
| 1 | C5-C6-C7-C8 -142°; C7-C8-S9-H19 3° | 0.000 |
| 2 | C5-C6-C7-C8 -143°; C7-C8-S9-H19 4° | 0.000 |
| 3 | C5-C6-C7-C8 73°; C7-C8-S9-H19 -3° | 0.045 |
| 4 | C5-C6-C7-C8 -132°; C7-C8-S9-H19 -179° | 0.049 |
| 5 | C5-C6-C7-C8 57°; C7-C8-S9-H19 -179° | 0.056 |